Calculated isomers (isolated molecules, 298.15 K):

C9H11ClO (±0.2 kcal/mol):

isomer: enthalpy above the lowest of these (kcal/mol)
CC#C[C@@H]1CC[C@@H](CCl)C1=O: 0.0
CC#C[C@@H]1CC[C@H](CCl)C1=O: 0.3

C12H19N3O3 (±0.3 kcal/mol):

C/C(=C/c1ccncc1NO)C[C@@](N)(O)CCO: 0.0
C/C(=C\c1ccncc1NO)C[C@@](N)(O)CCO: 4.1

C7H10BrNO2 (±0.5 kcal/mol):

NC(=O)[C@@H]1C[C@@H](Br)CCC1=O: 0.0
CC(=O)N1CC[C@@H](Br)CC1=O: 2.3
COC(=O)CC[C@@H](Br)CC#N: 18.4
C[C@@H](CCC#N)OC(=O)CBr: 18.5
COC(=O)[C@@H](Br)CCCC#N: 21.8
CC(=O)NCC(=O)/C=C/CBr: 23.4
CC(=O)NC/C=C/C(=O)CBr: 26.5
C=C[C@@H](Br)N/C=C\OC(C)=O: 42.1
C=CO[C@@H](Br)/C=C\NC(C)=O: 42.3
C=C(Br)CO/C=C\NC(C)=O: 46.2
COc1oc(Br)cc1N(C)C: 68.2
C=C[C@@H](Br)C[C@@H](C=C)[N+](=O)[O-]: 106.7